Bond lengths and angles (computed, gas phase, atoms numbered as in the SMILES, hydrogens last)

**C1C[C@@H]2NCS[C@H]3NCC[C@]23C1**

bond: length (Å)
C1-C2: 1.562
C2-C3: 1.513
C3-N4: 1.453
N4-C5: 1.489
C5-S6: 1.848
S6-C7: 1.804
C7-N8: 1.447
N8-C9: 1.500
C9-C10: 1.557
C10-C11: 1.535
C11-C12: 1.529
C12-C1: 1.566
C11-C3: 1.521
C11-C7: 1.514

angle: value (degrees)
C2-C1-C12: 107.1
C1-C2-C3: 99.3
C2-C3-N4: 124.9
C2-C3-C11: 102.3
N4-C3-C11: 111.2
C3-N4-C5: 109.9
N4-C5-S6: 114.8
C5-S6-C7: 91.2
S6-C7-N8: 123.1
S6-C7-C11: 111.6
N8-C7-C11: 103.3
C7-N8-C9: 101.8
N8-C9-C10: 106.6
C9-C10-C11: 100.5

**N#C[C@@H]1CC[C@@H]2CCCC[C@H]21**

bond: length (Å)
N1#C2: 1.157
C2-C3: 1.460
C3-C4: 1.555
C4-C5: 1.548
C5-C6: 1.526
C6-C7: 1.517
C7-C8: 1.530
C8-C9: 1.529
C9-C10: 1.530
C10-C11: 1.515
C11-C3: 1.532
C11-C6: 1.524

angle: value (degrees)
N1-C2-C3: 178.7
C2-C3-C4: 113.6
C2-C3-C11: 113.4
C4-C3-C11: 104.2
C3-C4-C5: 105.4
C4-C5-C6: 104.7
C5-C6-C7: 118.5
C5-C6-C11: 102.8
C7-C6-C11: 111.1
C6-C7-C8: 109.4
C7-C8-C9: 112.0
C8-C9-C10: 112.0
C9-C10-C11: 109.0
C10-C11-C3: 118.0

**N#C[C@@H]1CC[C@H]2CCCC[C@H]21**

bond: length (Å)
N1#C2: 1.157
C2-C3: 1.465
C3-C4: 1.551
C4-C5: 1.545
C5-C6: 1.538
C6-C7: 1.526
C7-C8: 1.526
C8-C9: 1.524
C9-C10: 1.524
C10-C11: 1.527
C11-C3: 1.539
C11-C6: 1.534

angle: value (degrees)
N1-C2-C3: 178.8
C2-C3-C4: 110.8
C2-C3-C11: 110.4
C4-C3-C11: 104.2
C3-C4-C5: 105.8
C4-C5-C6: 106.1
C5-C6-C7: 115.3
C5-C6-C11: 103.8
C7-C6-C11: 113.5
C6-C7-C8: 112.8
C7-C8-C9: 110.9
C8-C9-C10: 110.5
C9-C10-C11: 111.1
C10-C11-C3: 110.9